Tautomeric equilibria (calculated, isolated molecules, 298.15 K, machine-learned potential, ±1.5 kJ/mol)

tautomer A	tautomer B	ΔH (A to B) (kJ/mol)	ΔG (A to B) (kJ/mol)
NCC=C(O)OO	NCCC(=O)OO	-94.2	-94.5
Nc1ccc(C=C(O)OO)cc1	Nc1ccc(CC(=O)OO)cc1	-96.5	-93.6
OOC(O)=CBr	O=C(CBr)OO	-97.4	-96.1
OOC(O)=CC(F)(F)F	O=C(CC(F)(F)F)OO	-101.3	-100.0
OOC(O)=CC1CC1	O=C(CC1CC1)OO	-108.3	-107.0
OCCC=C(O)OO	O=C(CCCO)OO	-97.3	-96.1